Conformers, computed (isolated molecules, atoms numbered as in the SMILES, hydrogens last, ±0.1 kcal/mol):

COC[C@@H](CN)CF

{"conformer": "1", "shape": "C1-O2-C3-C4 -176°; O2-C3-C4-C5 -60°; C3-C4-C5-N6 79°; C4-C5-N6-H17 -62°; C3-C4-C7-F8 64°; hydrogen bond N6-H···O2 2.21 Å", "delta_e_kcal_per_mol": 0.00}
{"conformer": "2", "shape": "C1-O2-C3-C4 176°; O2-C3-C4-C5 -68°; C3-C4-C5-N6 -67°; C4-C5-N6-H17 168°; C3-C4-C7-F8 168°", "delta_e_kcal_per_mol": 0.35}
{"conformer": "3", "shape": "C1-O2-C3-C4 180°; O2-C3-C4-C5 173°; C3-C4-C5-N6 -65°; C4-C5-N6-H17 172°; C3-C4-C7-F8 -65°", "delta_e_kcal_per_mol": 0.44}
{"conformer": "4", "shape": "C1-O2-C3-C4 -179°; O2-C3-C4-C5 61°; C3-C4-C5-N6 178°; C4-C5-N6-H17 159°; C3-C4-C7-F8 -67°", "delta_e_kcal_per_mol": 0.71}
{"conformer": "5", "shape": "C1-O2-C3-C4 179°; O2-C3-C4-C5 -64°; C3-C4-C5-N6 75°; C4-C5-N6-H17 73°; C3-C4-C7-F8 177°; hydrogen bond N6-H···O2 2.26 Å", "delta_e_kcal_per_mol": 0.92}

CCO[C@@H]1[C@@H](NO)CC[C@@H]2CCS[C@]3(N/C=N/O)S[C@@H](NN)N[C@@]213

{"conformer": "1", "shape": "C1-C2-O3-C4 -163°; C2-O3-C4-C5 -98°; C4-C5-N6-O7 63°; C5-N6-O7-H33 -59°; S13-C14-N15-C16 57°; hydrogen bond N21-H···O3 2.04 Å", "delta_e_kcal_per_mol": 0.00}
{"conformer": "2", "shape": "C1-C2-O3-C4 166°; C2-O3-C4-C5 -107°; C4-C5-N6-O7 58°; C5-N6-O7-H33 123°; S13-C14-N15-C16 -64°; hydrogen bond N21-H···O3 2.04 Å", "delta_e_kcal_per_mol": 0.19}
{"conformer": "3", "shape": "C1-C2-O3-C4 -173°; C2-O3-C4-C5 -105°; C4-C5-N6-O7 -170°; C5-N6-O7-H33 -123°; S13-C14-N15-C16 43°; hydrogen bond N23-H···O3 2.08 Å", "delta_e_kcal_per_mol": 1.44}
{"conformer": "4", "shape": "C1-C2-O3-C4 -165°; C2-O3-C4-C5 -92°; C4-C5-N6-O7 72°; C5-N6-O7-H33 -123°; S13-C14-N15-C16 49°; hydrogen bond N23-H···O3 2.03 Å", "delta_e_kcal_per_mol": 2.93}
{"conformer": "5", "shape": "C1-C2-O3-C4 -164°; C2-O3-C4-C5 -100°; C4-C5-N6-O7 56°; C5-N6-O7-H33 121°; S13-C14-N15-C16 57°", "delta_e_kcal_per_mol": 4.73}

CCO[C@@H]1[C@@H](NO)CC[C@H]2CCS[C@@]3(N/C=N/O)S[C@H](NN)N[C@@]213

{"conformer": "1", "shape": "C1-C2-O3-C4 180°; C2-O3-C4-C5 -115°; C4-C5-N6-O7 76°; C5-N6-O7-H33 -128°; S13-C14-N15-C16 61°; O3 on C4 equatorial; N6 on C5 equatorial; C11 on C10 axial; N23 on C24 axial; C14 on C24 equatorial; C9 on C10 equatorial; N15 on C14 axial; S19 on C14 equatorial; N23 on C24 equatorial; C4 on C24 axial", "delta_e_kcal_per_mol": 0.00}
{"conformer": "2", "shape": "C1-C2-O3-C4 -76°; C2-O3-C4-C5 -81°; C4-C5-N6-O7 -70°; C5-N6-O7-H33 129°; S13-C14-N15-C16 67°", "delta_e_kcal_per_mol": 8.06}
{"conformer": "3", "shape": "C1-C2-O3-C4 178°; C2-O3-C4-C5 -86°; C4-C5-N6-O7 -154°; C5-N6-O7-H33 -130°; S13-C14-N15-C16 58°", "delta_e_kcal_per_mol": 9.73}
{"conformer": "4", "shape": "C1-C2-O3-C4 172°; C2-O3-C4-C5 -131°; C4-C5-N6-O7 59°; C5-N6-O7-H33 127°; S13-C14-N15-C16 60°", "delta_e_kcal_per_mol": 13.98}
{"conformer": "5", "shape": "C1-C2-O3-C4 64°; C2-O3-C4-C5 -130°; C4-C5-N6-O7 77°; C5-N6-O7-H33 -130°; S13-C14-N15-C16 55°", "delta_e_kcal_per_mol": 16.29}

CCO[C@@H]1[C@@H](NO)CC[C@H]2CCS[C@]3(N/C=N/O)S[C@H](NN)N[C@@]213

{"conformer": "1", "shape": "C1-C2-O3-C4 69°; C2-O3-C4-C5 -123°; C4-C5-N6-O7 156°; C5-N6-O7-H33 -116°; S13-C14-N15-C16 17°; O3 on C4 axial; N6 on C5 axial; C11 on C10 equatorial; N23 on C24 equatorial; C14 on C24 axial; C9 on C10 axial; N15 on C14 axial; S19 on C14 equatorial; N23 on C24 axial; C4 on C24 equatorial; hydrogen bond O7-H···N17 1.97 Å", "delta_e_kcal_per_mol": 0.00}
{"conformer": "2", "shape": "C1-C2-O3-C4 169°; C2-O3-C4-C5 64°; C4-C5-N6-O7 -173°; C5-N6-O7-H33 -132°; S13-C14-N15-C16 -62°", "delta_e_kcal_per_mol": 1.15}
{"conformer": "3", "shape": "C1-C2-O3-C4 76°; C2-O3-C4-C5 -128°; C4-C5-N6-O7 -171°; C5-N6-O7-H33 51°; S13-C14-N15-C16 -67°; O3 on C4 axial; N6 on C5 axial; C11 on C10 equatorial; N23 on C24 equatorial; C14 on C24 axial; C9 on C10 axial; N15 on C14 axial; S19 on C14 equatorial; N23 on C24 axial; C4 on C24 equatorial", "delta_e_kcal_per_mol": 2.04}
{"conformer": "4", "shape": "C1-C2-O3-C4 69°; C2-O3-C4-C5 -122°; C4-C5-N6-O7 -170°; C5-N6-O7-H33 51°; S13-C14-N15-C16 -68°; O3 on C4 axial; N6 on C5 axial; C11 on C10 equatorial; N23 on C24 equatorial; C14 on C24 axial; C9 on C10 axial; N15 on C14 axial; S19 on C14 equatorial; N23 on C24 axial; C4 on C24 equatorial", "delta_e_kcal_per_mol": 7.51}
{"conformer": "5", "shape": "C1-C2-O3-C4 72°; C2-O3-C4-C5 -104°; C4-C5-N6-O7 -167°; C5-N6-O7-H33 128°; S13-C14-N15-C16 -127°; O3 on C4 axial; N6 on C5 axial; C11 on C10 equatorial; N23 on C24 equatorial; C14 on C24 axial; C9 on C10 axial; N15 on C14 axial; S19 on C14 equatorial; N23 on C24 axial; C4 on C24 equatorial", "delta_e_kcal_per_mol": 7.94}

CCO[C@@H]1[C@H](NO)CC[C@@H]2CCS[C@]3(N/C=N/O)S[C@@H](NN)N[C@]213

{"conformer": "1", "shape": "C1-C2-O3-C4 -179°; C2-O3-C4-C5 -120°; C4-C5-N6-O7 58°; C5-N6-O7-H33 125°; S13-C14-N15-C16 -58°; O3 on C4 axial; N6 on C5 equatorial; C11 on C10 axial; N23 on C24 axial; C14 on C24 equatorial; C9 on C10 equatorial; N15 on C14 axial; S19 on C14 equatorial; N23 on C24 equatorial; C4 on C24 axial", "delta_e_kcal_per_mol": 0.00}
{"conformer": "2", "shape": "C1-C2-O3-C4 -177°; C2-O3-C4-C5 -119°; C4-C5-N6-O7 58°; C5-N6-O7-H33 126°; S13-C14-N15-C16 34°", "delta_e_kcal_per_mol": 9.32}
{"conformer": "3", "shape": "C1-C2-O3-C4 -76°; C2-O3-C4-C5 -93°; C4-C5-N6-O7 166°; C5-N6-O7-H33 125°; S13-C14-N15-C16 163°; O3 on C4 axial; N6 on C5 equatorial; C11 on C10 axial; N23 on C24 axial; C14 on C24 equatorial; C9 on C10 equatorial; N15 on C14 axial; S19 on C14 equatorial; N23 on C24 equatorial; C4 on C24 axial; hydrogen bond N22-H···N17 2.17 Å; hydrogen bond N23-H···N17 1.90 Å", "delta_e_kcal_per_mol": 12.83}
{"conformer": "4", "shape": "C1-C2-O3-C4 -176°; C2-O3-C4-C5 -110°; C4-C5-N6-O7 165°; C5-N6-O7-H33 125°; S13-C14-N15-C16 33°", "delta_e_kcal_per_mol": 13.65}

NCCSCCc1ccccc1

{"conformer": "1", "shape": "H13-N1-C2-C3 62°; N1-C2-C3-S4 -61°; C2-C3-S4-C5 -70°; C3-S4-C5-C6 130°; S4-C5-C6-C7 -67°", "delta_e_kcal_per_mol": 0.00}
{"conformer": "2", "shape": "H13-N1-C2-C3 -172°; N1-C2-C3-S4 -61°; C2-C3-S4-C5 92°; C3-S4-C5-C6 -148°; S4-C5-C6-C7 72°", "delta_e_kcal_per_mol": 0.65}
{"conformer": "3", "shape": "H13-N1-C2-C3 -175°; N1-C2-C3-S4 -61°; C2-C3-S4-C5 98°; C3-S4-C5-C6 77°; S4-C5-C6-C7 -179°", "delta_e_kcal_per_mol": 0.92}
{"conformer": "4", "shape": "H13-N1-C2-C3 -65°; N1-C2-C3-S4 -59°; C2-C3-S4-C5 -69°; C3-S4-C5-C6 -173°; S4-C5-C6-C7 -177°", "delta_e_kcal_per_mol": 0.95}
{"conformer": "5", "shape": "H13-N1-C2-C3 -57°; N1-C2-C3-S4 61°; C2-C3-S4-C5 65°; C3-S4-C5-C6 -99°; S4-C5-C6-C7 178°", "delta_e_kcal_per_mol": 1.23}